Vibrations (calculated, isolated molecules, harmonic):

C=C[C@@H](S)O/C=C\C(C)=O, C7H10O2S:

Harmonic vibrations (cm^-1): 25, 51, 98, 101, 116, 199, 217, 250, 274, 332, 342, 354, 432, 508, 563, 609, 622, 709, 740, 794, 807, 937, 955, 959, 972, 1009, 1020, 1042, 1053, 1110, 1154, 1281, 1282, 1293, 1322, 1359, 1399, 1448, 1450, 1473, 1482, 1689, 1691, 1726, 2700, 3033, 3049, 3122, 3164, 3166, 3167, 3190, 3211, 3264
Zero-point energy: 409 kJ/mol
Entropy at 298.15 K (vibrations below 60 cm^-1 counted as 60): 446.7 J/(mol K)
Rotational constants (GHz): 1.936, 0.604, 0.495

CC(=O)[C@@H]1CO[C@@H](Br)C1, C6H9BrO2:

Harmonic vibrations (cm^-1): 23, 44, 98, 113, 164, 270, 315, 337, 372, 549, 555, 600, 639, 776, 825, 928, 948, 961, 971, 995, 1012, 1079, 1120, 1149, 1184, 1210, 1235, 1262, 1297, 1322, 1332, 1376, 1400, 1406, 1473, 1485, 1488, 1526, 1776, 3043, 3045, 3068, 3080, 3115, 3151, 3154, 3165, 3172
Zero-point energy: 380 kJ/mol
Entropy at 298.15 K (vibrations below 60 cm^-1 counted as 60): 414.0 J/(mol K)
Rotational constants (GHz): 2.654, 0.569, 0.516